# Conformers, computed (gas phase, atoms numbered as in the SMILES, hydrogens last, ±0.4 kJ/mol)

## NCc1cc(O)nnn1

conformer	shape	energy above the lowest (kJ/mol)
1	H10-N1-C2-C3 79°; N1-C2-C3-C4 13°; C4-C5-O6-H15 -180°	0.0
2	H10-N1-C2-C3 -54°; N1-C2-C3-C4 -125°; C4-C5-O6-H15 180°	2.0
3	H10-N1-C2-C3 -57°; N1-C2-C3-C4 -180°; C4-C5-O6-H15 180°	5.0
4	H10-N1-C2-C3 162°; N1-C2-C3-C4 -16°; C4-C5-O6-H15 0°	21.7

## O=C[C@]1(Cc2ccccc2)CNCO1

conformer	shape	energy above the lowest (kJ/mol)
1	O1-C2-C3-C4 24°; C2-C3-C4-C5 -176°; C3-C4-C5-C6 -79°	0.0
2	O1-C2-C3-C4 98°; C2-C3-C4-C5 174°; C3-C4-C5-C6 -77°	5.8
3	O1-C2-C3-C4 126°; C2-C3-C4-C5 -68°; C3-C4-C5-C6 83°	9.1
4	O1-C2-C3-C4 -132°; C2-C3-C4-C5 -172°; C3-C4-C5-C6 100°	12.3
5	O1-C2-C3-C4 -149°; C2-C3-C4-C5 -175°; C3-C4-C5-C6 -75°	12.6

## OC[C@H](CCl)CCCl

conformer	shape	energy above the lowest (kJ/mol)
1	H9-O1-C2-C3 172°; O1-C2-C3-C4 -60°; C2-C3-C4-Cl5 -69°; C2-C3-C6-C7 175°; C3-C6-C7-Cl8 58°	0.0
2	H9-O1-C2-C3 -177°; O1-C2-C3-C4 68°; C2-C3-C4-Cl5 172°; C2-C3-C6-C7 -51°; C3-C6-C7-Cl8 -58°	4.6
3	H9-O1-C2-C3 171°; O1-C2-C3-C4 -59°; C2-C3-C4-Cl5 -69°; C2-C3-C6-C7 179°; C3-C6-C7-Cl8 174°	5.1
4	H9-O1-C2-C3 83°; O1-C2-C3-C4 -46°; C2-C3-C4-Cl5 -55°; C2-C3-C6-C7 -61°; C3-C6-C7-Cl8 -176°	8.3
5	H9-O1-C2-C3 61°; O1-C2-C3-C4 -172°; C2-C3-C4-Cl5 66°; C2-C3-C6-C7 -64°; C3-C6-C7-Cl8 -59°	9.1

## O=Cc1cc(-c2ccc(F)cc2)on1

conformer	shape	energy above the lowest (kJ/mol)
1	O1-C2-C3-C4 1°; C4-C5-C6-C7 0°	0.0
2	O1-C2-C3-C4 179°; C4-C5-C6-C7 0°	19.3

## CSCOC(=N)Cc1ccc(Cl)cc1

conformer	shape	energy above the lowest (kJ/mol)
1	C1-S2-C3-O4 -70°; S2-C3-O4-C5 -179°; C3-O4-C5-N6 0°; O4-C5-C7-C8 -177°; C5-C7-C8-C9 89°	0.0
2	C1-S2-C3-O4 70°; S2-C3-O4-C5 -175°; C3-O4-C5-N6 -1°; O4-C5-C7-C8 -174°; C5-C7-C8-C9 -97°	0.4
3	C1-S2-C3-O4 70°; S2-C3-O4-C5 -169°; C3-O4-C5-N6 -5°; O4-C5-C7-C8 -65°; C5-C7-C8-C9 -92°	1.7
4	C1-S2-C3-O4 -60°; S2-C3-O4-C5 -70°; C3-O4-C5-N6 -10°; O4-C5-C7-C8 -68°; C5-C7-C8-C9 112°	4.2
5	C1-S2-C3-O4 72°; S2-C3-O4-C5 174°; C3-O4-C5-N6 4°; O4-C5-C7-C8 73°; C5-C7-C8-C9 -78°	4.7

## O=S(=O)(NCS)c1cccc(S)c1

conformer	shape	energy above the lowest (kJ/mol)
1	O1-S2-N4-C5 -178°; S2-N4-C5-S6 -175°; N4-C5-S6-H17 64°; O1-S2-C7-C8 -156°; C10-C11-S12-H21 176°	0.0
2	O1-S2-N4-C5 -50°; S2-N4-C5-S6 174°; N4-C5-S6-H17 -64°; O1-S2-C7-C8 23°; C10-C11-S12-H21 -2°	0.9
3	O1-S2-N4-C5 29°; S2-N4-C5-S6 179°; N4-C5-S6-H17 -64°; O1-S2-C7-C8 169°; C10-C11-S12-H21 -178°	4.1
4	O1-S2-N4-C5 31°; S2-N4-C5-S6 179°; N4-C5-S6-H17 -63°; O1-S2-C7-C8 -6°; C10-C11-S12-H21 2°	5.1